Vibrations (calculated, isolated molecules, harmonic):

CS[C@H]1[C@H](O[C@H]2C[C@H](S)CN2)c2n[nH]nc2S[C@]1(S)S(N)(=O)=O, C10H17N5O3S5:

Frequencies (harmonic, cm-1): 30, 41, 44, 48, 60, 65, 84, 118, 120, 143, 148, 176, 188, 197, 202, 208, 232, 239, 249, 257, 264, 275, 316, 325, 334, 347, 353, 358, 393, 427, 496, 504, 514, 517, 536, 546, 559, 606, 641, 652, 704, 707, 712, 732, 736, 752, 765, 802, 817, 849, 867, 890, 905, 924, 931, 934, 964, 968, 981, 997, 1004, 1019, 1036, 1051, 1089, 1110, 1117, 1124, 1130, 1154, 1181, 1194, 1207, 1224, 1226, 1241, 1256, 1270, 1290, 1321, 1325, 1350, 1358, 1361, 1366, 1390, 1404, 1410, 1440, 1471, 1475, 1483, 1486, 1499, 1506, 1553, 1578, 2680, 2699, 3047, 3052, 3069, 3072, 3074, 3105, 3112, 3127, 3130, 3139, 3149, 3463, 3529, 3623, 3675
Zero-point energy: 779 kJ/mol
Entropy at 298.15 K (vibrations below 60 cm^-1 counted as 60): 679.0 J/(mol K)
Rotational constants (GHz): 0.268, 0.144, 0.135

CS[C@H]1[C@@H](O[C@H]2C[C@@H](S)CN2)c2n[nH]nc2S[C@]1(S)S(N)(=O)=O, C10H17N5O3S5:

Frequencies (harmonic, cm-1): 18, 29, 46, 52, 56, 66, 78, 89, 130, 141, 156, 165, 172, 186, 199, 212, 225, 235, 241, 247, 262, 272, 287, 290, 316, 338, 346, 364, 380, 418, 426, 444, 476, 500, 501, 522, 539, 597, 614, 638, 659, 679, 696, 704, 711, 743, 781, 796, 833, 855, 875, 884, 902, 915, 930, 960, 979, 982, 996, 1001, 1010, 1017, 1050, 1066, 1084, 1092, 1114, 1124, 1156, 1178, 1182, 1187, 1204, 1224, 1232, 1240, 1273, 1275, 1283, 1318, 1339, 1342, 1352, 1367, 1374, 1398, 1410, 1422, 1445, 1461, 1466, 1484, 1489, 1494, 1525, 1557, 1583, 2696, 2700, 3006, 3045, 3053, 3068, 3073, 3085, 3096, 3112, 3126, 3143, 3171, 3541, 3558, 3660, 3685
Zero-point energy: 776 kJ/mol
Entropy at 298.15 K (vibrations below 60 cm^-1 counted as 60): 688.8 J/(mol K)
Rotational constants (GHz): 0.261, 0.163, 0.140

O=S(=O)(Nc1c[nH]nn1)c1ccccc1, C8H8N4O2S:

Frequencies (harmonic, cm-1): 26, 30, 51, 114, 132, 191, 251, 299, 318, 336, 392, 407, 430, 472, 548, 568, 592, 622, 627, 684, 701, 724, 739, 766, 788, 806, 861, 907, 947, 987, 996, 1014, 1016, 1044, 1046, 1068, 1100, 1119, 1134, 1177, 1197, 1210, 1265, 1275, 1325, 1345, 1347, 1408, 1448, 1482, 1516, 1521, 1622, 1632, 1637, 3189, 3200, 3207, 3215, 3219, 3308, 3567, 3667
Zero-point energy: 442 kJ/mol
Entropy at 298.15 K (vibrations below 60 cm^-1 counted as 60): 464.0 J/(mol K)
Rotational constants (GHz): 0.805, 0.475, 0.366

C1C[C@]23CCNC[C@H]2CC[C@H]3OCN1, C11H20N2O:

Frequencies (harmonic, cm-1): 89, 111, 174, 178, 211, 226, 271, 289, 329, 354, 374, 394, 426, 457, 484, 545, 564, 615, 642, 667, 697, 708, 802, 822, 838, 883, 894, 906, 930, 953, 971, 981, 1012, 1025, 1035, 1053, 1071, 1082, 1099, 1105, 1127, 1139, 1144, 1186, 1193, 1206, 1218, 1233, 1250, 1262, 1287, 1289, 1297, 1312, 1320, 1330, 1339, 1346, 1364, 1376, 1385, 1394, 1400, 1404, 1428, 1432, 1480, 1482, 1486, 1497, 1499, 1504, 1515, 1517, 1520, 1523, 2935, 2940, 2968, 2998, 3015, 3028, 3038, 3060, 3061, 3062, 3064, 3073, 3082, 3089, 3095, 3104, 3106, 3123, 3541, 3562
Zero-point energy: 819 kJ/mol
Entropy at 298.15 K (vibrations below 60 cm^-1 counted as 60): 436.0 J/(mol K)
Rotational constants (GHz): 1.215, 0.592, 0.497

C1C[C@]23CCNC[C@H]2CC[C@@H]3OCN1, C11H20N2O:

Frequencies (harmonic, cm-1): 90, 113, 158, 180, 194, 224, 260, 292, 351, 360, 376, 411, 432, 448, 477, 538, 572, 601, 620, 657, 699, 722, 779, 809, 836, 865, 894, 914, 945, 954, 962, 984, 1001, 1020, 1044, 1054, 1063, 1076, 1098, 1103, 1129, 1150, 1170, 1187, 1209, 1213, 1228, 1234, 1252, 1259, 1280, 1291, 1306, 1314, 1321, 1338, 1339, 1349, 1369, 1380, 1394, 1396, 1403, 1421, 1425, 1435, 1474, 1484, 1484, 1495, 1508, 1510, 1515, 1519, 1522, 1526, 2930, 2947, 3015, 3023, 3027, 3048, 3052, 3056, 3063, 3070, 3070, 3074, 3074, 3083, 3084, 3094, 3115, 3119, 3537, 3577
Zero-point energy: 820 kJ/mol
Entropy at 298.15 K (vibrations below 60 cm^-1 counted as 60): 436.8 J/(mol K)
Rotational constants (GHz): 1.127, 0.614, 0.527

C1C[C@]23CCNC[C@@H]2CC[C@H]3OCN1, C11H20N2O:

Frequencies (harmonic, cm-1): 115, 141, 176, 195, 208, 260, 315, 322, 345, 381, 403, 413, 439, 468, 491, 509, 526, 582, 604, 618, 686, 698, 774, 824, 863, 883, 890, 894, 948, 964, 972, 977, 993, 1017, 1046, 1048, 1068, 1093, 1118, 1127, 1142, 1158, 1170, 1175, 1184, 1200, 1206, 1215, 1220, 1263, 1273, 1283, 1289, 1313, 1318, 1328, 1331, 1358, 1371, 1382, 1394, 1403, 1414, 1438, 1445, 1446, 1480, 1488, 1490, 1497, 1501, 1511, 1514, 1523, 1531, 1533, 2963, 2969, 2973, 2975, 3002, 3036, 3039, 3046, 3056, 3057, 3066, 3070, 3082, 3094, 3097, 3100, 3111, 3116, 3542, 3601
Zero-point energy: 820 kJ/mol
Entropy at 298.15 K (vibrations below 60 cm^-1 counted as 60): 427.9 J/(mol K)
Rotational constants (GHz): 1.073, 0.647, 0.514